# Geometry, calculated (isolated molecules, Å, at the energy minimum)

21
C9H9NOS
O 3.7115 0.3474 1.4772
C -3.1480 -1.6219 -1.8034
C -1.7683 -0.7371 0.0586
S -1.5288 -1.1093 -1.6105
H 1.0558 0.4646 1.6882
C 3.2503 0.8346 0.4711
C 1.3573 -0.2951 -0.3146
H 4.0564 2.7763 0.8042
C -3.8586 -1.5136 -0.6414
C 3.4278 2.2746 0.0763
C -3.0715 -1.0033 0.4182
H -3.4367 -0.8324 1.4200
C 0.5382 0.0274 0.8446
H 0.9246 -0.9067 -1.0999
C -0.7871 -0.1930 0.9755
H -4.8992 -1.7820 -0.5518
H 2.4511 2.7579 0.0291
H -1.2258 0.0817 1.9284
N 2.5706 0.0677 -0.4906
H -3.4890 -1.9728 -2.7627
H 3.8693 2.3350 -0.9162
SMILES: CC(=O)/N=C\C=C/c1cccs1

21
C9H9NOS
H -0.0069 -3.5352 3.0222
C -0.2167 -0.6041 -0.3800
C -0.0712 4.0033 0.3985
H 1.2608 -3.1081 1.8394
S -0.3162 2.3626 0.8156
O -1.8070 -2.5992 1.4867
C 0.0883 1.8342 -0.7753
N -0.3948 -3.0403 -0.2695
H 0.3452 0.2596 -2.2054
H 0.5066 5.1059 -1.3646
C 0.3072 -3.6145 1.9870
C -0.1897 -1.9549 -0.9126
H 0.4494 -4.6590 1.7154
C 0.0830 0.4453 -1.1685
H 0.6750 2.7928 -2.6168
C -0.7378 -3.0060 1.0936
H -0.2190 4.7723 1.1375
C 0.3050 4.1504 -0.9074
C 0.3964 2.9067 -1.5798
H -0.4992 -0.4642 0.6563
H 0.0417 -2.0476 -1.9723
SMILES: CC(=O)/N=C\C=C\c1cccs1

22
C7H10O5
O -1.2365 0.7378 0.8620
H 0.5583 -1.4427 0.6536
O 0.5683 1.4671 2.1215
C 0.8331 -0.3935 0.6955
O -1.6757 1.1162 -1.3082
C -0.9253 0.7540 -0.4569
H 1.8661 -0.2829 1.0085
H -0.5566 -3.0098 -3.4281
O 0.7170 -0.4716 -1.8083
C 0.5198 0.2869 -0.6257
H -0.0239 -1.4500 -4.1052
H 1.1559 -2.5197 -3.3599
H -1.0939 2.6345 2.5571
O -0.9459 -1.8446 -1.1750
H -0.5184 1.5941 3.8814
C -0.0954 0.3486 1.6440
C -0.2108 2.2209 3.0411
H 1.1326 1.1753 -0.7631
H -0.4934 -0.2513 2.4633
H 0.4234 3.0238 3.4006
C 0.1251 -2.1759 -3.3089
C -0.1238 -1.5174 -1.9893
SMILES: CO[C@@H]1C[C@@H](OC(C)=O)C(=O)O1

28
C8H18N2
H -0.9050 -1.3752 1.8709
H 0.2974 -0.4822 2.8246
H -1.0787 -0.0680 -2.9836
C 0.6572 -0.6116 -0.0443
H 0.7755 1.9769 0.0768
H 1.0720 3.9997 1.2387
C 0.3699 2.3112 2.1061
H -2.0413 -1.1572 -0.2798
C -0.1313 -1.0293 -1.2921
H 1.5674 -0.0973 -0.3645
H 0.0054 1.9312 3.0490
H -1.1248 0.8828 -1.4934
C -0.5189 -0.3844 2.0940
H -1.1482 -2.6867 -0.3270
N 0.6686 3.6963 2.1137
H -1.3182 0.1984 2.5515
H 0.2490 -2.2474 -3.0405
C -0.5122 0.2110 -2.0941
H -1.9531 -2.0876 -1.7784
C 0.7648 -1.9337 -2.1325
N -0.0898 0.2488 0.8685
C -1.3941 -1.7851 -0.8919
C 0.4014 1.5518 1.0018
H 1.3010 3.9419 2.8612
H 0.9817 -1.5112 0.4904
H 1.6793 -1.4156 -2.4269
H 1.0466 -2.8308 -1.5785
H 0.3783 0.7530 -2.4196
SMILES: CN(/C=C/N)CC(C)(C)C

28
C8H18N2
C -0.5557 1.5545 1.0257
H -1.5258 -1.0315 0.5209
H -0.8417 1.1726 -2.3938
C 0.8489 -1.3022 1.2089
N 3.1423 -0.7191 0.7893
C -0.4187 1.5574 -1.4637
C 2.1118 -1.1536 1.6244
N 0.4804 -0.9973 -0.1291
H -3.0437 0.7675 -1.2378
C -1.1148 0.9412 -0.2542
H 1.8927 -2.3235 -0.9145
H -0.5356 2.6420 -1.4637
H 2.7841 -0.2035 -0.0036
H 0.5196 1.3973 1.0979
H 2.3958 -1.4393 2.6264
H -2.8143 2.2795 -0.3571
H -3.1345 0.7861 0.5270
H -0.7500 2.6282 1.0424
C 0.8439 -2.0695 -1.0535
C -2.6154 1.2074 -0.3353
H 0.7006 -1.7282 -2.0782
H 0.0887 -1.6810 1.8852
C -0.9091 -0.5786 -0.2694
H 3.8679 -0.2105 1.2666
H -1.2878 -0.9573 -1.2222
H 0.2448 -2.9760 -0.8980
H -1.0203 1.1123 1.9089
H 0.6459 1.3251 -1.4498
SMILES: CN(/C=C\N)CC(C)(C)C

11
C4H5ClO
C -1.4700 1.4633 0.5936
H 0.6806 -0.7674 1.2795
H -0.8964 -1.0488 0.5599
H 0.0836 -0.6471 -1.7106
H 0.5511 1.7095 0.4192
H 0.8583 -2.0009 -0.8577
Cl 2.2802 -0.1543 -1.0626
C 0.6835 -0.9290 -0.8505
O -2.5541 1.8734 0.6942
C 0.0333 -0.4880 0.4473
C -0.2501 0.9893 0.4878
SMILES: O=C=CCCCl